Computed proton affinities (gas phase, 298.15 K, from a machine-learned potential, ±0.03 eV)

NC(=O)c1nc2ccc(Br)cc2[nH]1:

ion formed,atom,proton affinity (eV)
NC(=O)c1[nH]c2cc(Br)ccc2[nH+]1,N,9.332
NC(=[OH+])c1nc2ccc(Br)cc2[nH]1,O,8.875

NC(=O)c1nc2ccc(C(=O)O)cc2[nH]1:

ion formed,atom,proton affinity (eV)
NC(=O)c1[nH]c2cc(C(=O)O)ccc2[nH+]1,N,9.321
NC(=[OH+])c1nc2ccc(C(=O)O)cc2[nH]1,O,8.831
NC(=O)c1nc2ccc(C(O)=[OH+])cc2[nH]1,O,8.698

NC(=O)c1nc2ccc(C(F)(F)F)cc2[nH]1:

ion formed,atom,proton affinity (eV)
NC(=O)c1[nH]c2cc(C(F)(F)F)ccc2[nH+]1,N,9.206
NC(=[OH+])c1nc2ccc(C(F)(F)F)cc2[nH]1,O,8.746

NC(=O)c1nc2ccc(C3CC3)cc2[nH]1:

ion formed,atom,proton affinity (eV)
NC(=O)c1[nH]c2cc(C3CC3)ccc2[nH+]1,N,9.613
NC(=[OH+])c1nc2ccc(C3CC3)cc2[nH]1,O,9.126

NC(=O)c1nc2ccc(C=O)cc2[nH]1:

ion formed,atom,proton affinity (eV)
NC(=O)c1[nH]c2cc(C=O)ccc2[nH+]1,N,9.260
NC(=O)c1nc2ccc(C=[OH+])cc2[nH]1,O,8.903
NC(=[OH+])c1nc2ccc(C=O)cc2[nH]1,O,8.781

NC(=O)c1nc2ccc(CO)cc2[nH]1:

ion formed,atom,proton affinity (eV)
NC(=O)c1[nH]c2cc(CO)ccc2[nH+]1,N,9.607
NC(=[OH+])c1nc2ccc(CO)cc2[nH]1,O,9.103
NC(=O)c1nc2ccc(C[OH2+])cc2[nH]1,O,8.352

NC(=O)c1nc2ccc(S)cc2[nH]1:

ion formed,atom,proton affinity (eV)
NC(=O)c1[nH]c2cc(S)ccc2[nH+]1,N,9.460
NC(=[OH+])c1nc2ccc(S)cc2[nH]1,O,9.015
NC(=O)c1nc2ccc([SH2+])cc2[nH]1,S,8.256

NCc1ccc2nc(C(F)(F)F)[nH]c2c1:

ion formed,atom,proton affinity (eV)
NCc1ccc2[nH+]c(C(F)(F)F)[nH]c2c1,N,9.599
[NH3+]Cc1ccc2nc(C(F)(F)F)[nH]c2c1,N,9.436

NCc1ccc2nc(C=O)[nH]c2c1:

ion formed,atom,proton affinity (eV)
NCc1ccc2[nH+]c(C=O)[nH]c2c1,N,9.643
[NH3+]Cc1ccc2nc(C=O)[nH]c2c1,N,9.468
NCc1ccc2nc(C=[OH+])[nH]c2c1,O,8.887

NCc1ccc2nc(CN)[nH]c2c1:

ion formed,atom,proton affinity (eV)
NCc1ccc2[nH+]c(CN)[nH]c2c1,N,10.305
NCc1nc2ccc(C[NH3+])cc2[nH]1,N,9.789
NCc1ccc2nc(C[NH3+])[nH]c2c1,N,9.725

NCc1ccc2nc(N)[nH]c2c1:

ion formed,atom,proton affinity (eV)
NCc1ccc2[nH+]c(N)[nH]c2c1,N,10.205
Nc1nc2ccc(C[NH3+])cc2[nH]1,N,9.802
NCc1ccc2nc([NH3+])[nH]c2c1,N,8.761

NCc1ccc2nc([N+](=O)[O-])[nH]c2c1:

ion formed,atom,proton affinity (eV)
NCc1ccc2[nH+]c([N+](=O)[O-])[nH]c2c1,N,9.385
[NH3+]Cc1ccc2nc([N+](=O)[O-])[nH]c2c1,N,9.312